## Computed conformers (isolated molecules, atoms numbered as in the SMILES, hydrogens last, ±0.1 kcal/mol)

### CC(C)(C)c1c(Br)n[nH]c1O

conformer,shape,ΔE (kcal/mol)
1,C1-C2-C5-C6 -61°; N9-C10-O11-H22 180°,0.00
2,C1-C2-C5-C6 0°; N9-C10-O11-H22 -179°,2.56
3,C1-C2-C5-C6 0°; N9-C10-O11-H22 3°,4.74

### CC(C)(C)c1c(/C=N/O)cnnc1S(N)(=O)=O

conformer,shape,ΔE (kcal/mol)
1,C1-C2-C5-C6 85°; C5-C6-C7-N8 148°; C7-N8-O9-H28 179°; N12-C13-S14-N15 -23°; C13-S14-N15-H30 57°,0.00
2,C1-C2-C5-C6 149°; C5-C6-C7-N8 76°; C7-N8-O9-H28 -179°; N12-C13-S14-N15 25°; C13-S14-N15-H30 71°,2.02
3,C1-C2-C5-C6 -105°; C5-C6-C7-N8 133°; C7-N8-O9-H28 179°; N12-C13-S14-N15 13°; C13-S14-N15-H30 72°,2.22

### CC(C)(C)c1c(/C=N\O)cnnc1S(N)(=O)=O

conformer,shape,ΔE (kcal/mol)
1,C1-C2-C5-C6 88°; C5-C6-C7-N8 129°; C7-N8-O9-H28 -179°; N12-C13-S14-N15 -22°; C13-S14-N15-H30 56°,0.00
2,C1-C2-C5-C6 147°; C5-C6-C7-N8 93°; C7-N8-O9-H28 179°; N12-C13-S14-N15 24°; C13-S14-N15-H30 -55°,0.28

### CC(C)(C)c1c(C=O)cc(CCO)cc1O[Si](C)(C)C

conformer,shape,ΔE (kcal/mol)
1,C1-C2-C5-C6 2°; C5-C6-C7-O8 142°; C9-C10-C11-C12 87°; C10-C11-C12-O13 60°; C11-C12-O13-H36 -65°,0.00
2,C1-C2-C5-C6 1°; C5-C6-C7-O8 140°; C9-C10-C11-C12 90°; C10-C11-C12-O13 -64°; C11-C12-O13-H36 56°,0.58
3,C1-C2-C5-C6 151°; C5-C6-C7-O8 -154°; C9-C10-C11-C12 78°; C10-C11-C12-O13 59°; C11-C12-O13-H36 -62°,1.15
4,C1-C2-C5-C6 122°; C5-C6-C7-O8 142°; C9-C10-C11-C12 87°; C10-C11-C12-O13 179°; C11-C12-O13-H36 177°,1.61
5,C1-C2-C5-C6 118°; C5-C6-C7-O8 -144°; C9-C10-C11-C12 -85°; C10-C11-C12-O13 -180°; C11-C12-O13-H36 -177°,1.69

### CC(C)(C)c1c(N)c(C=O)cc2c1[C@@H](C#N)N[C@@H]([Si](C)(C)C)C2

conformer,shape,ΔE (kcal/mol)
1,C1-C2-C5-C6 -66°; C5-C6-N7-H33 -172°; C6-C8-C9-O10 1°; N17-C18-Si19-C20 -180°; hydrogen bond N7-H···O10 1.84 Å,0.00
2,C1-C2-C5-C6 72°; C5-C6-N7-H33 -17°; C6-C8-C9-O10 -3°; N17-C18-Si19-C20 53°; hydrogen bond N7-H···O10 1.86 Å,0.08
3,C1-C2-C5-C6 115°; C5-C6-N7-H33 -172°; C6-C8-C9-O10 -2°; N17-C18-Si19-C20 65°; hydrogen bond N7-H···O10 1.84 Å,0.21
4,C1-C2-C5-C6 -1°; C5-C6-N7-H33 -24°; C6-C8-C9-O10 -1°; N17-C18-Si19-C20 64°; hydrogen bond N7-H···O10 1.84 Å,0.52
5,C1-C2-C5-C6 62°; C5-C6-N7-H33 173°; C6-C8-C9-O10 1°; N17-C18-Si19-C20 -46°; hydrogen bond N7-H···O10 1.85 Å,1.42

### CC(C)(C)c1c(N)ccnc1CO

conformer,shape,ΔE (kcal/mol)
1,C1-C2-C5-C6 53°; C5-C6-N7-H23 160°; N10-C11-C12-O13 4°; C11-C12-O13-H29 -4°; hydrogen bond O13-H···N10 1.84 Å,0.00
2,C1-C2-C5-C6 70°; C5-C6-N7-H23 29°; N10-C11-C12-O13 -1°; C11-C12-O13-H29 1°; hydrogen bond O13-H···N10 1.83 Å,0.74
3,C1-C2-C5-C6 72°; C5-C6-N7-H23 -27°; N10-C11-C12-O13 -113°; C11-C12-O13-H29 63°,2.41